Reaction thermochemistry, calculated (isolated molecules, 298.15 K, from a machine-learned potential, ±3 kJ/mol)

| reaction | type | heat of reaction (kJ/mol) |
| --- | --- | --- |
| COC(=O)COS(=O)(=O)OC + water, O = methanol, CO + COS(=O)(=O)OCC(=O)O | hydrolysis of the C(=O)-O bond | 22.7 |
| dimethyl sulfate, COS(=O)(=O)OC + water, O = methanol, CO + COS(=O)(=O)O | hydrolysis of the sulfonate or sulfate | 23.0 |
| COS(=O)(=O)OCB(O)O + water, O = COS(=O)(=O)O + OCB(O)O | hydrolysis of the sulfonate or sulfate | 22.4 |
| COS(=O)(=O)OCBr + chlorine, ClCl = O=S(=O)(OCCl)OCBr + hydrogen chloride, Cl | chlorination of a saturated carbon | -96.8 |